Weakest bonds of unstable molecules, computed (isolated molecules, 298.15 K, ±3 kJ/mol)

molecule: weakest bond, bond dissociation enthalpy (kJ/mol)
CC(=O)OOC(=O)CCc1ccccc1: O-O, 149